## Conformers, calculated (isolated molecules, atoms numbered as in the SMILES, hydrogens last, ±0.4 kJ/mol)

### C=Cc1cc2ccccc2cc1OC#C[C@@H]1CN[C@@H](O)[C@@H]1C#N

| conformer | shape | ΔE (kJ/mol) |
| --- | --- | --- |
| 1 | C1-C2-C3-C4 29°; C11-C12-O13-C14 3°; N18-C19-O20-H38 -32° | 0.00 |
| 2 | C1-C2-C3-C4 -29°; C11-C12-O13-C14 -3°; N18-C19-O20-H38 -158° | 10.65 |
| 3 | C1-C2-C3-C4 28°; C11-C12-O13-C14 3°; N18-C19-O20-H38 -73° | 15.83 |
| 4 | C1-C2-C3-C4 29°; C11-C12-O13-C14 2°; N18-C19-O20-H38 -147° | 17.24 |

### C=Cc1cc2ccccc2cc1OC#C[C@@H]1CN[C@H](O)[C@@H]1C#N

| conformer | shape | ΔE (kJ/mol) |
| --- | --- | --- |
| 1 | C1-C2-C3-C4 29°; C11-C12-O13-C14 3°; N18-C19-O20-H38 -72° | 0.00 |
| 2 | C1-C2-C3-C4 29°; C11-C12-O13-C14 -1°; N18-C19-O20-H38 -175° | 1.03 |
| 3 | C1-C2-C3-C4 -28°; C11-C12-O13-C14 1°; N18-C19-O20-H38 61° | 6.03 |
| 4 | C1-C2-C3-C4 -28°; C11-C12-O13-C14 -2°; N18-C19-O20-H38 -46° | 7.31 |
| 5 | C1-C2-C3-C4 28°; C11-C12-O13-C14 -112°; N18-C19-O20-H38 -45° | 17.38 |

### C=Cc1cc2ccccc2cc1OC#C[C@@H]1CN[C@H](O)[C@H]1C#N

| conformer | shape | ΔE (kJ/mol) |
| --- | --- | --- |
| 1 | C1-C2-C3-C4 -29°; C11-C12-O13-C14 -2°; N18-C19-O20-H38 48° | 0.00 |
| 2 | C1-C2-C3-C4 -28°; C11-C12-O13-C14 0°; N18-C19-O20-H38 48° | 1.10 |
| 3 | C1-C2-C3-C4 29°; C11-C12-O13-C14 -1°; N18-C19-O20-H38 48° | 1.56 |
| 4 | C1-C2-C3-C4 -28°; C11-C12-O13-C14 -1°; N18-C19-O20-H38 88° | 2.11 |

### C=Cc1cc2cscc2c(/N=C/c2ccccc2)n1

| conformer | shape | ΔE (kJ/mol) |
| --- | --- | --- |
| 1 | C1-C2-C3-C4 178°; C9-C10-N11-C12 147°; N11-C12-C13-C14 -2° | 0.00 |
| 2 | C1-C2-C3-C4 17°; C9-C10-N11-C12 149°; N11-C12-C13-C14 -2° | 8.61 |

### C=Cc1cc2cscc2c(/N=C\c2ccccc2)n1

| conformer | shape | ΔE (kJ/mol) |
| --- | --- | --- |
| 1 | C1-C2-C3-C4 -179°; C9-C10-N11-C12 119°; N11-C12-C13-C14 156° | 0.00 |
| 2 | C1-C2-C3-C4 180°; C9-C10-N11-C12 117°; N11-C12-C13-C14 155° | 0.00 |
| 3 | C1-C2-C3-C4 -179°; C9-C10-N11-C12 -80°; N11-C12-C13-C14 -24° | 0.87 |

### C=Cc1cc2nc(O)[nH]c2c(NO)c1O

| conformer | shape | ΔE (kJ/mol) |
| --- | --- | --- |
| 1 | C1-C2-C3-C4 -20°; N6-C7-O8-H20 1°; C10-C11-N12-O13 40°; C11-N12-O13-H23 111°; C11-C14-O15-H24 3° | 0.00 |
| 2 | C1-C2-C3-C4 141°; N6-C7-O8-H20 -1°; C10-C11-N12-O13 -39°; C11-N12-O13-H23 139°; C11-C14-O15-H24 171° | 2.84 |
| 3 | C1-C2-C3-C4 -19°; N6-C7-O8-H20 0°; C10-C11-N12-O13 134°; C11-N12-O13-H23 -106°; C11-C14-O15-H24 27°; hydrogen bond O15-H···O13 1.91 Å | 4.53 |
| 4 | C1-C2-C3-C4 144°; N6-C7-O8-H20 -1°; C10-C11-N12-O13 49°; C11-N12-O13-H23 55°; C11-C14-O15-H24 169° | 6.13 |
| 5 | C1-C2-C3-C4 -37°; N6-C7-O8-H20 0°; C10-C11-N12-O13 50°; C11-N12-O13-H23 54°; C11-C14-O15-H24 162° | 9.24 |